Acidities of C#CC1CN(NC(C)=O)CCO1 (calculated, gas phase, 298.15 K, machine-learned potential, ±0.5 kcal/mol)

ion formed,atom,deprotonation enthalpy (kcal/mol)
C#CC1CN([N-]C(C)=O)CCO1,N,348.9
[C-]#CC1CN(NC(C)=O)CCO1,C,366.8
C#CC1CN(NC([CH2-])=O)CCO1,C,369.1